Enthalpies of isomers of C14H19F3N2O2S2, calculated (isolated molecules, 298.15 K, ±0.3 kcal/mol)

{"isomer": "CC(C)(COC(F)(F)F)[C@@]12CC[C@H]1SCN[C@@H]2Oc1cscn1", "delta_h_relative_to_the_lowest_isomer_listed_kcal_per_mol": 12.3}
{"isomer": "CC(C)(COC(F)(F)F)[C@@]12CC[C@H]1SCN[C@H]2Oc1cscn1", "delta_h_relative_to_the_lowest_isomer_listed_kcal_per_mol": 16.2}
{"isomer": "CC(C)(COC(F)(F)F)[C@@]12CC[C@@H]1SCN[C@@H]2Oc1cscn1", "delta_h_relative_to_the_lowest_isomer_listed_kcal_per_mol": 2.3}
{"isomer": "CC(C)(COC(F)(F)F)[C@@]12CC[C@@H]1SCN[C@H]2Oc1cscn1", "delta_h_relative_to_the_lowest_isomer_listed_kcal_per_mol": 0.0}